**Isomers, calculated (isolated molecules, 298.15 K)**

C6H4N6O (±1 kJ/mol)

isomer                  relative enthalpy (kJ/mol)
c1ccc(/N=N/c2nnno2)nc1  0
c1ccc(/N=N\c2nnno2)nc1  15

C7H9NO2 (±0.8 kJ/mol)

isomer                  relative enthalpy (kJ/mol)
C=CO[C@@H](/C=C/C#N)OC  0
C=CO[C@@H](/C=C\C#N)OC  2

C17H28N2 (±3 kJ/mol)

isomer                                                  relative enthalpy (kJ/mol)
c1c[nH]c(CCC[C@@H]2CNCC[C@H]3CCCC[C@@H]32)c1            0
C=CCc1cc(NC)cc(CC[C@@H](C)CC)c1NC                       69
C(=N/[C@@]12CCCC[C@@H]1CC2)/[C@H]1CC[C@@H]2CCC[C@H]2N1  93
C=CN(NC(C)(C)CC)c1cccc(C(C)(C)C)c1                      109
C(#C[C@H]1C[C@H]2CCCCCC[C@H]2C1)C1CNCNC1                190
C#C[C@@]1(C)CCCC[C@H](/N=N/C2CCCCC2)CC1                 245

C12H18N2 (±1 kJ/mol)

isomer                         relative enthalpy (kJ/mol)
NC[C@H]1CC[C@H](c2ccncc2)CC1   0
NC[C@H]1CC[C@@H](c2ccncc2)CC1  16

C15H20N4O2 (±4 kJ/mol)

isomer                                           relative enthalpy (kJ/mol)
O=CN(C(=O)c1cccnc1)[C@@]12CCCN[C@H]1CCNC2        0
CC(=O)NCOc1cc([C@@H](C)NN)c2cc(N)ccc2c1          14
C=C(C(N)=O)[C@@H]1C[C@@H]2NCOC[C@@]21NCc1ccccn1  113
Cc1nocc1C(=O)Nc1ccc(C(C)(C)C)cc1NN               129
C=CO[C@@H](CCO)c1ncc(NC)c2c(NN)cccc12            173
OC[C@@]1(NNC#Cc2cnccn2)C[C@@H]2CCCO[C@@H]2C1     306
C=COCc1cccc(/N=C/N2CNC[C@@H]2/C=N/OC)c1          334
C(#C[C@@]12CCCCCO[C@H]1CCNCO2)c1cnncn1           364

C6H9F3O (±0.8 kJ/mol)

isomer                    relative enthalpy (kJ/mol)
FC(F)[C@@H]1CCCO[C@@H]1F  0
FC(F)[C@@H]1CCCO[C@H]1F   5